## Acidities, computed (isolated molecules, 298.15 K, from a machine-learned potential, ±2 kJ/mol)

### COCOC(=O)CCN

{"ion_formed": "COCOC(=O)[CH-]CN", "atom": "C", "deprotonation_enthalpy_kj_per_mol": 1521.7}
{"ion_formed": "COCOC(=O)CC[NH-]", "atom": "N", "deprotonation_enthalpy_kj_per_mol": 1616.5}

### [O-][O+]=CB(O)O

{"ion_formed": "[O-][O+]=CB([O-])O", "atom": "O", "deprotonation_enthalpy_kj_per_mol": 1435.5}

### C=CC1CCCC(C(=O)N=[N+]=[N-])C1

{"ion_formed": "C=CC1CCC[C-](C(=O)N=[N+]=[N-])C1", "atom": "C", "deprotonation_enthalpy_kj_per_mol": 1485.0}

### CP(C)c1cc(-c2ccccc2)[nH]n1

{"ion_formed": "CP(C)c1cc(-c2ccccc2)[n-]n1", "atom": "N", "deprotonation_enthalpy_kj_per_mol": 1423.4}

### N#CC1CNC1=O

{"ion_formed": "N#CC1C[N-]C1=O", "atom": "N", "deprotonation_enthalpy_kj_per_mol": 1433.5}
{"ion_formed": "N#C[C-]1CNC1=O", "atom": "C", "deprotonation_enthalpy_kj_per_mol": 1442.9}

### CC(=O)Oc1ccc2ccc(CN)cc2n1

{"ion_formed": "[CH2-]C(=O)Oc1ccc2ccc(CN)cc2n1", "atom": "C", "deprotonation_enthalpy_kj_per_mol": 1494.7}
{"ion_formed": "CC(=O)Oc1ccc2ccc(C[NH-])cc2n1", "atom": "N", "deprotonation_enthalpy_kj_per_mol": 1602.5}

### CN(C)COC(=O)CC(N)=O

{"ion_formed": "CN(C)COC(=O)[CH-]C(N)=O", "atom": "C", "deprotonation_enthalpy_kj_per_mol": 1450.6}
{"ion_formed": "CN(C)COC(=O)CC([NH-])=O", "atom": "N", "deprotonation_enthalpy_kj_per_mol": 1475.7}

### CN(C)COCCN

{"ion_formed": "CN(C)COCC[NH-]", "atom": "N", "deprotonation_enthalpy_kj_per_mol": 1638.2}